Conformers (calculated, gas phase, atoms numbered as in the SMILES, hydrogens last, ±0.004 eV):

C[C@@H]1CCC[C@H](CCCc2cccc3c2nnc2ccnnc23)C1:

conformer: shape | relative energy (eV)
- 1: C5-C6-C7-C8 57°; C6-C7-C8-C9 60°; C7-C8-C9-C10 179°; C8-C9-C10-C11 -101°; C1 on C2 equatorial; C7 on C6 equatorial | 0.000
- 2: C5-C6-C7-C8 61°; C6-C7-C8-C9 60°; C7-C8-C9-C10 56°; C8-C9-C10-C11 -107°; C1 on C2 equatorial; C7 on C6 equatorial | 0.025
- 3: C5-C6-C7-C8 180°; C6-C7-C8-C9 -60°; C7-C8-C9-C10 -61°; C8-C9-C10-C11 104°; C1 on C2 equatorial; C7 on C6 equatorial | 0.026
- 4: C5-C6-C7-C8 56°; C6-C7-C8-C9 56°; C7-C8-C9-C10 175°; C8-C9-C10-C11 98°; C1 on C2 equatorial; C7 on C6 equatorial | 0.031
- 5: C5-C6-C7-C8 58°; C6-C7-C8-C9 58°; C7-C8-C9-C10 175°; C8-C9-C10-C11 1°; C1 on C2 equatorial; C7 on C6 equatorial | 0.083

C[C@@H]1CCC[C@@](CN)(CO)[C@@H](N[C@@H](Cl)c2cnccn2)C1:

- 1: C5-C6-C7-N8 54°; C6-C7-N8-H34 149°; C5-C6-C9-O10 179°; C6-C9-O10-H38 -77°; C6-C11-N12-C13 -153° | 0.000
- 2: C5-C6-C7-N8 62°; C6-C7-N8-H34 -81°; C5-C6-C9-O10 -48°; C6-C9-O10-H38 -52°; C6-C11-N12-C13 -149°; hydrogen bond O10-H···N8 2.00 Å | 0.031
- 3: C5-C6-C7-N8 56°; C6-C7-N8-H34 165°; C5-C6-C9-O10 -53°; C6-C9-O10-H38 -40°; C6-C11-N12-C13 -139°; hydrogen bond O10-H···N8 1.95 Å | 0.052
- 4: C5-C6-C7-N8 -171°; C6-C7-N8-H34 -47°; C5-C6-C9-O10 180°; C6-C9-O10-H38 -174°; C6-C11-N12-C13 -170°; hydrogen bond N8-H···O10 2.22 Å | 0.061
- 5: C5-C6-C7-N8 174°; C6-C7-N8-H34 73°; C5-C6-C9-O10 -173°; C6-C9-O10-H38 42°; C6-C11-N12-C13 -163°; hydrogen bond O10-H···N8 1.87 Å; hydrogen bond N12-H···O10 1.92 Å | 0.170

C[C@@H]1CCC[C@@](CN)(CO)[C@H](N[C@H](Cl)c2cnccn2)C1:

- 1: C5-C6-C7-N8 -74°; C6-C7-N8-H34 -62°; C5-C6-C9-O10 180°; C6-C9-O10-H38 -168°; C6-C11-N12-C13 165°; hydrogen bond N12-H···O10 2.04 Å | 0.000
- 2: C5-C6-C7-N8 -73°; C6-C7-N8-H34 58°; C5-C6-C9-O10 179°; C6-C9-O10-H38 89°; C6-C11-N12-C13 169°; hydrogen bond N12-H···O10 2.11 Å | 0.002
- 3: C5-C6-C7-N8 51°; C6-C7-N8-H34 168°; C5-C6-C9-O10 57°; C6-C9-O10-H38 -82°; C6-C11-N12-C13 163° | 0.052
- 4: C5-C6-C7-N8 55°; C6-C7-N8-H34 172°; C5-C6-C9-O10 -55°; C6-C9-O10-H38 -43°; C6-C11-N12-C13 155°; hydrogen bond O10-H···N8 1.97 Å | 0.059
- 5: C5-C6-C7-N8 63°; C6-C7-N8-H34 168°; C5-C6-C9-O10 71°; C6-C9-O10-H38 -73°; C6-C11-N12-C13 -173° | 0.106